Computed bonds broken and formed (gas phase, 298.15 K, bond dissociation enthalpies in kJ/mol, machine-learned potential, ±2 kJ/mol):

CC(=O)NCCC(C)C(N)=O + S → CC(CCS)C(N)=O + CC(N)=O: ΔH 16.1 kJ/mol
  broken: C-N in CC(=O)NCCC(C)C(N)=O 422.0, S-H in S 380.5
  formed: C-S in CC(CCS)C(N)=O 319.5, N-H in CC(N)=O 466.9

NC(=O)c1cscc1Cl + OO → Oc1cscc1Cl + NC(=O)O: ΔH -286.2 kJ/mol
  broken: C-C in NC(=O)c1cscc1Cl 438.0, O-O in OO 209.5
  formed: C-O in Oc1cscc1Cl 476.6, C-O in NC(=O)O 457.1